# Conformers (calculated, isolated molecules, atoms numbered as in the SMILES, hydrogens last, ±0.4 kJ/mol)

## CCC[C@@H](CN)CO

{"conformer": "1", "shape": "C1-C2-C3-C4 -174°; C2-C3-C4-C5 177°; C3-C4-C5-N6 66°; C4-C5-N6-H19 167°; C3-C4-C7-O8 -53°; hydrogen bond O8-H···N6 2.02 Å", "energy_above_the_lowest_kj_per_mol": 0.00}
{"conformer": "2", "shape": "C1-C2-C3-C4 60°; C2-C3-C4-C5 55°; C3-C4-C5-N6 61°; C4-C5-N6-H19 -71°; C3-C4-C7-O8 -59°; hydrogen bond O8-H···N6 2.00 Å", "energy_above_the_lowest_kj_per_mol": 2.79}
{"conformer": "3", "shape": "C1-C2-C3-C4 -69°; C2-C3-C4-C5 163°; C3-C4-C5-N6 164°; C4-C5-N6-H19 62°; C3-C4-C7-O8 -76°; hydrogen bond O8-H···N6 2.26 Å", "energy_above_the_lowest_kj_per_mol": 9.18}
{"conformer": "4", "shape": "C1-C2-C3-C4 176°; C2-C3-C4-C5 58°; C3-C4-C5-N6 51°; C4-C5-N6-H19 -176°; C3-C4-C7-O8 -64°; hydrogen bond N6-H···O8 2.29 Å", "energy_above_the_lowest_kj_per_mol": 11.57}
{"conformer": "5", "shape": "C1-C2-C3-C4 180°; C2-C3-C4-C5 73°; C3-C4-C5-N6 69°; C4-C5-N6-H19 -164°; C3-C4-C7-O8 -173°", "energy_above_the_lowest_kj_per_mol": 12.96}

## NC1(S(=O)(=O)c2ccn(C(F)(F)NC(=O)c3nc[nH]n3)n2)CNC1

{"conformer": "1", "shape": "H25-N1-C2-S3 -45°; N1-C2-S3-O4 -173°; C2-S3-C6-C7 111°; C8-N9-C10-F11 106°; N9-C10-N13-C14 41°", "energy_above_the_lowest_kj_per_mol": 0.00}
{"conformer": "2", "shape": "H25-N1-C2-S3 -71°; N1-C2-S3-O4 -178°; C2-S3-C6-C7 100°; C8-N9-C10-F11 -21°; N9-C10-N13-C14 47°", "energy_above_the_lowest_kj_per_mol": 6.77}
{"conformer": "3", "shape": "H25-N1-C2-S3 -68°; N1-C2-S3-O4 -52°; C2-S3-C6-C7 -112°; C8-N9-C10-F11 107°; N9-C10-N13-C14 48°", "energy_above_the_lowest_kj_per_mol": 8.31}
{"conformer": "4", "shape": "H25-N1-C2-S3 61°; N1-C2-S3-O4 179°; C2-S3-C6-C7 -115°; C8-N9-C10-F11 114°; N9-C10-N13-C14 50°", "energy_above_the_lowest_kj_per_mol": 11.75}
{"conformer": "5", "shape": "H25-N1-C2-S3 65°; N1-C2-S3-O4 177°; C2-S3-C6-C7 -156°; C8-N9-C10-F11 96°; N9-C10-N13-C14 -67°", "energy_above_the_lowest_kj_per_mol": 18.34}

## CC(C)[SiH2]OCc1ccc(F)cc1

{"conformer": "1", "shape": "C1-C2-Si4-O5 -58°; C2-Si4-O5-C6 -79°; Si4-O5-C6-C7 76°; O5-C6-C7-C8 59°", "energy_above_the_lowest_kj_per_mol": 0.00}
{"conformer": "2", "shape": "C1-C2-Si4-O5 176°; C2-Si4-O5-C6 69°; Si4-O5-C6-C7 -88°; O5-C6-C7-C8 112°", "energy_above_the_lowest_kj_per_mol": 0.52}
{"conformer": "3", "shape": "C1-C2-Si4-O5 73°; C2-Si4-O5-C6 -104°; Si4-O5-C6-C7 77°; O5-C6-C7-C8 -111°", "energy_above_the_lowest_kj_per_mol": 1.45}
{"conformer": "4", "shape": "C1-C2-Si4-O5 -63°; C2-Si4-O5-C6 113°; Si4-O5-C6-C7 -78°; O5-C6-C7-C8 103°", "energy_above_the_lowest_kj_per_mol": 2.04}

## O=C(N[C@@H]1SCCN[C@@H]2CCCCC[C@@H]12)c1ccccn1

{"conformer": "1", "shape": "O1-C2-N3-C4 -8°; C2-N3-C4-S5 -113°; O1-C2-C16-C17 -2°", "energy_above_the_lowest_kj_per_mol": 0.00}
{"conformer": "2", "shape": "O1-C2-N3-C4 -5°; C2-N3-C4-S5 -104°; O1-C2-C16-C17 0°", "energy_above_the_lowest_kj_per_mol": 5.20}
{"conformer": "3", "shape": "O1-C2-N3-C4 -5°; C2-N3-C4-S5 -109°; O1-C2-C16-C17 0°", "energy_above_the_lowest_kj_per_mol": 13.67}
{"conformer": "4", "shape": "O1-C2-N3-C4 -4°; C2-N3-C4-S5 -115°; O1-C2-C16-C17 0°", "energy_above_the_lowest_kj_per_mol": 19.89}
{"conformer": "5", "shape": "O1-C2-N3-C4 -4°; C2-N3-C4-S5 -132°; O1-C2-C16-C17 1°", "energy_above_the_lowest_kj_per_mol": 20.03}

## O=C(N[C@@H]1SCCN[C@@H]2CCCCC[C@H]12)c1ccccn1

{"conformer": "1", "shape": "O1-C2-N3-C4 -5°; C2-N3-C4-S5 -99°; O1-C2-C16-C17 1°; hydrogen bond N3-H···N8 2.22 Å", "energy_above_the_lowest_kj_per_mol": 0.00}
{"conformer": "2", "shape": "O1-C2-N3-C4 -4°; C2-N3-C4-S5 -99°; O1-C2-C16-C17 1°; hydrogen bond N3-H···N8 2.21 Å", "energy_above_the_lowest_kj_per_mol": 5.85}
{"conformer": "3", "shape": "O1-C2-N3-C4 2°; C2-N3-C4-S5 -149°; O1-C2-C16-C17 3°", "energy_above_the_lowest_kj_per_mol": 10.67}
{"conformer": "4", "shape": "O1-C2-N3-C4 3°; C2-N3-C4-S5 -145°; O1-C2-C16-C17 2°", "energy_above_the_lowest_kj_per_mol": 12.15}

## O=C(N[C@@H]1SCCN[C@H]2CCCCC[C@@H]21)c1ccccn1

{"conformer": "1", "shape": "O1-C2-N3-C4 -6°; C2-N3-C4-S5 -119°; O1-C2-C16-C17 -2°", "energy_above_the_lowest_kj_per_mol": 0.00}
{"conformer": "2", "shape": "O1-C2-N3-C4 -3°; C2-N3-C4-S5 -165°; O1-C2-C16-C17 -2°", "energy_above_the_lowest_kj_per_mol": 1.05}
{"conformer": "3", "shape": "O1-C2-N3-C4 0°; C2-N3-C4-S5 -148°; O1-C2-C16-C17 -1°", "energy_above_the_lowest_kj_per_mol": 1.81}
{"conformer": "4", "shape": "O1-C2-N3-C4 0°; C2-N3-C4-S5 -139°; O1-C2-C16-C17 3°", "energy_above_the_lowest_kj_per_mol": 2.46}
{"conformer": "5", "shape": "O1-C2-N3-C4 2°; C2-N3-C4-S5 -149°; O1-C2-C16-C17 2°", "energy_above_the_lowest_kj_per_mol": 2.54}